Geometry, computed (gas phase, Å, at the energy minimum)

25
C10H13NO
C 0.7591 2.9470 0.5502
C 1.0317 -1.4928 -0.2521
H 1.4004 -2.1048 -1.0769
H -0.1758 0.5633 1.1507
O -2.0165 -0.1681 -1.5715
H 0.4576 3.1628 1.5736
H 0.6898 0.0987 -1.7377
H 1.1901 3.8423 0.1101
H 2.1736 1.3541 1.3415
C 1.5844 1.6432 0.4738
C -1.2808 -2.1420 -0.3393
H 0.2458 -3.3108 0.7106
C 0.2630 0.8878 0.2030
C -1.1355 -0.7528 -1.0022
C -0.0285 -2.2739 0.5351
C -0.3659 2.2306 -0.2286
H 2.2201 1.6293 -0.4127
H 1.8856 -1.2195 0.3653
C -2.5455 -2.3102 0.3596
N -3.5327 -2.4398 0.9476
C 0.2894 -0.2673 -0.7914
H -1.3977 2.4227 0.0519
H -0.2606 2.3731 -1.3040
H -0.2116 -1.8072 1.5025
H -1.2394 -2.8657 -1.1590

Structure: N#C[C@@H]1CC[C@H](C2CCC2)C1=O

28
C11H10N4O2S
N 4.1784 1.4906 -4.0974
N 2.9778 3.4156 -3.1882
H -3.7542 -3.5546 1.6558
C 0.0162 -1.6083 -0.7035
H -0.8692 2.3662 2.7402
H 1.9399 0.0383 -1.3859
S 4.0917 3.1335 -4.3231
C 0.4807 0.7456 0.0896
H -3.1428 -3.3459 3.3047
C -1.7581 -1.8536 1.6785
C -0.1896 -0.4774 0.2663
H 0.1028 -1.2265 -1.7187
N -1.3181 0.4341 2.2100
O -1.2335 -2.9371 1.5830
C 2.6904 2.2415 -2.6507
H -0.8003 -2.3201 -0.6683
H 1.2249 3.0137 -1.2752
C -1.0664 -0.5614 1.3558
C 0.2391 1.7766 0.9958
C 1.7184 2.1007 -1.5785
C 1.4358 0.9189 -1.0108
O -3.0090 -1.6652 2.0964
C -0.6653 1.5794 2.0261
C -3.6822 -2.8651 2.4929
H 0.7673 2.7160 0.9148
N 3.3629 1.1520 -3.1593
H 0.9282 -2.1584 -0.4684
H -4.6660 -2.5491 2.8181

Structure: COC(=O)c1nccc(/C=C/c2nnsn2)c1C

28
C11H10N4O2S
C -0.5049 -1.3258 -1.9982
C -0.5286 0.1125 0.0649
N 2.7680 3.0840 1.9482
H -1.8728 -3.3048 -4.1090
C -0.3689 1.3522 -0.7669
N 3.8989 2.7974 1.3958
N -0.8097 -2.2980 0.1655
H -0.8544 -0.9959 3.2551
H -1.0033 1.3174 -1.6489
C -0.7899 -1.0139 2.1757
H -1.0084 -3.1476 2.0247
O -1.2981 -2.2867 -2.4719
C -0.5290 1.4313 2.2309
H 0.6563 1.4464 -1.1203
C -0.6367 -1.1617 -0.5126
C 0.5241 2.2484 2.3631
O 0.2398 -0.6679 -2.6850
N 2.2598 1.0080 1.1108
C 1.8478 2.0727 1.7808
H -0.6226 2.2362 -0.1872
C -0.8772 -2.2153 1.4916
C -0.6014 0.1679 1.4636
H -1.3775 -1.6196 -4.4387
C -1.1589 -2.5237 -3.8764
H -1.4259 1.6979 2.7788
S 3.7895 1.2989 0.6976
H -0.1465 -2.8473 -4.1037
H 0.4305 3.1370 2.9716

Structure: COC(=O)c1nccc(/C=C\c2nnsn2)c1C

42
C16H21N3OS
H 1.0754 0.1486 -3.3455
C 1.7800 1.1736 -1.5527
H -2.7531 1.3940 -0.1148
H 0.9262 2.7097 -0.3228
C -1.4486 2.1856 -2.3755
C -2.4453 -1.1406 -0.5608
H 3.5759 1.6228 -0.3864
S -1.0095 1.5988 1.5342
C -2.6062 -1.4492 1.7791
H 2.7635 -1.8337 -2.0628
H -2.3899 -0.5092 -1.4396
H 2.1026 1.9574 -2.2432
H 3.2145 -0.8902 -3.4693
N 3.8094 -0.0553 -1.6277
C -2.6637 -1.0222 3.2217
C 2.5949 -0.0710 0.4956
C -2.5591 0.9259 0.8463
C 0.2661 0.8551 0.4715
H -1.0222 -0.0097 3.2906
H -3.3195 1.2563 1.5533
H 1.2512 0.0048 2.1829
O -1.3749 -0.7810 3.7557
H 3.4779 -0.2680 1.1024
C -2.5576 -2.8068 1.4548
N -2.4505 -3.2957 0.2231
C 2.8446 -0.8188 -2.4487
H -2.6034 -3.5530 2.2381
H 0.7408 -0.7200 -1.8631
H 2.2235 -1.0429 0.1602
C -0.5385 1.9946 -1.6067
H 4.3270 0.5670 -2.2345
C -2.5502 -0.5658 0.7101
C 1.5131 0.6159 1.3190
N -2.3917 -2.4468 -0.8022
C 0.6105 1.7446 -0.7327
H -2.2504 2.3638 -3.0492
H -3.0951 -1.8242 3.8173
C 2.9997 0.7564 -0.7175
H 1.8786 1.5749 1.7008
H -3.3061 -0.1439 3.3328
C 1.4793 -0.0939 -2.3655
H -0.1192 -0.1080 0.1318

Structure: C#C[C@@H]1[C@@H]2CCN[C@@H]2CC[C@H]1SCc1cnncc1CO